A distorted molecule: calculated positions (Å) and forces (eV/Å, ±0.009); atoms in the order of the SMILES, hydrogens last

CN(/C=C\Br)CCl

Energy above the relaxed shape: 2.205 eV

atom x y z Fx Fy Fz
C1 1.498 -0.723 -0.363 -0.423 -0.869 6.302
N2 0.334 0.122 0.023 4.682 -1.724 2.607
C3 -0.471 0.287 -1.001 -1.491 0.763 0.217
C4 -1.693 0.741 -0.797 -2.377 0.832 -6.333
Br5 -2.830 1.410 0.410 -0.868 0.516 2.325
C6 -0.071 0.083 1.473 5.699 -0.370 -2.007
Cl7 -0.714 -1.524 1.850 -0.534 0.497 0.461
H8 1.368 -1.767 -0.182 -1.284 -1.149 -0.813
H9 1.894 -0.545 -1.250 1.226 1.071 -4.033
H10 2.335 -0.727 0.378 -0.374 1.429 -0.262
H11 -0.032 0.129 -1.995 -0.677 0.078 0.510
H12 -2.220 0.998 -1.787 0.973 -0.754 1.342
H13 1.022 0.213 2.016 -2.861 -0.634 -1.053
H14 -0.550 1.001 1.645 -1.691 0.317 0.738